Computed forces (±0.00018 hartree/bohr), one bond to hydrogen stretched or pressed. Atoms in the order of the SMILES, hydrogens last

molecule,bond,relaxed length (bohr),length (bohr),"force on H, away from its neighbour (hartree/bohr)",energy above the relaxed shape (hartree)
CP(C)/C=[O+]\[O-],C3–H11,2.056,1.809,0.1252,0.0136
C[Si](C)(C)[C@H]1C=C[C@H](CCl)C=C1,C1–H15,2.062,2.474,-0.0763,0.0193
C#CCC(=O)OC(=O)CCc1ccccc1,C12–H24,2.047,2.455,-0.0799,0.0199
CC(=O)CCC[C@@H](Br)CO,C1–H12,2.050,1.804,0.1276,0.0139